## Calculated geometry and vibrations (gas phase, Å, at the energy minimum)

### C=C[C@@H]1CCN(CC)C1, C8H15N

24
C8H15N
H -1.024 -1.674 1.269
H 4.015 1.138 -0.329
N -0.821 0.284 0.500
H 1.328 -2.051 -0.183
H 1.926 0.684 0.770
C -0.557 -1.149 0.438
C 1.459 0.141 -0.052
C 3.646 0.590 -1.187
C -3.191 0.142 1.172
H -4.189 0.497 0.920
H -2.935 0.500 2.167
H 4.306 0.494 -2.037
H 1.343 -1.427 1.459
H -0.957 -1.572 -0.500
C -2.183 0.646 0.155
C 0.152 0.845 -0.424
H -2.440 0.262 -0.847
C 2.426 0.056 -1.187
H -0.114 0.609 -1.470
H 0.207 1.929 -0.325
H 2.086 -0.490 -2.062
C 0.971 -1.242 0.454
H -2.230 1.734 0.103
H -3.223 -0.946 1.197

Vibrational wavenumbers, cm⁻¹: 40, 80, 109, 137, 229, 256, 293, 321, 378, 392, 472, 575, 646, 684, 783, 815, 882, 900, 934, 975, 983, 996, 1022, 1032, 1054, 1092, 1108, 1139, 1163, 1195, 1212, 1243, 1258, 1277, 1309, 1313, 1322, 1325, 1337, 1363, 1387, 1404, 1427, 1466, 1498, 1498, 1501, 1507, 1516, 1528, 1694, 2901, 2912, 2917, 3046, 3063, 3066, 3070, 3091, 3099, 3119, 3123, 3128, 3130, 3145, 3235
Zero-point energy: 5.958 eV
Entropy at 298.15 K (vibrations below 60 cm^-1 counted as 60): 403.5 J/(mol K)
Rotational constants (GHz): 4.668, 0.806, 0.730

### C=C[C@@]1(C[C@H](NN)C(C)(C)CC(C)C)CCS[C@]1(Br)N(C)CN, C17H35BrN4S

58
C17H35BrN4S
H -0.499 -3.547 1.805
H 5.043 -1.579 -0.876
C -0.906 4.356 -1.292
H 2.734 -3.569 -1.740
H 4.717 0.128 -0.513
H 4.589 -0.446 -2.176
C -1.124 -0.366 0.175
C -1.563 3.533 -0.187
H 3.740 -2.938 -2.843
H -0.359 1.896 -0.767
H 2.452 -0.849 3.716
H 0.736 0.550 0.850
H 0.138 4.074 -1.431
H 1.453 -2.599 2.509
H -0.659 -4.538 0.262
C -3.359 0.731 0.443
C -0.261 -3.663 0.758
C -1.485 1.397 1.917
Br 3.523 -3.404 0.769
H -0.943 5.421 -1.060
H 0.736 0.009 -0.801
H 1.515 0.408 2.898
N -2.635 -1.855 -0.978
H -3.690 0.445 -0.553
H -2.872 -2.125 -1.928
C 0.510 -2.810 0.083
H -1.013 3.722 0.739
N -1.461 -0.988 -1.123
H -1.425 4.204 -2.241
H 0.089 -1.476 2.571
H -3.032 5.091 0.087
C 1.127 -1.555 0.664
H -1.648 0.567 2.608
C 4.425 -0.715 -1.135
H 1.300 -1.578 -1.989
C 2.024 -0.545 2.764
C 2.628 -1.362 0.316
H -3.620 3.713 -0.844
H -1.757 -0.247 -1.751
H -3.456 3.597 0.907
H -2.245 -2.705 -0.578
C -1.848 0.975 0.490
H 0.678 -3.023 -0.961
H -1.450 -1.077 0.939
C 0.402 -0.257 0.199
C -3.001 4.004 0.007
S 3.364 -0.307 1.567
H -2.116 2.223 2.245
H -3.908 1.620 0.744
C -1.418 2.046 -0.538
C 2.374 -1.606 -2.138
H -0.449 1.722 2.013
H 2.601 -0.926 -2.958
H -1.960 1.876 -1.476
N 2.780 -2.933 -2.528
N 3.014 -1.015 -0.951
H -3.633 -0.082 1.114
C 1.104 -1.618 2.197

Vibrational wavenumbers, cm⁻¹: 22, 30, 36, 53, 64, 80, 80, 88, 100, 105, 121, 128, 130, 139, 158, 165, 176, 186, 211, 218, 230, 240, 241, 254, 262, 268, 274, 286, 296, 307, 312, 321, 341, 372, 385, 396, 408, 416, 421, 434, 450, 494, 507, 532, 559, 573, 587, 610, 628, 716, 736, 763, 803, 810, 845, 850, 875, 886, 898, 919, 929, 930, 937, 952, 955, 958, 967, 975, 992, 1005, 1010, 1012, 1021, 1047, 1070, 1072, 1084, 1096, 1114, 1131, 1134, 1136, 1145, 1171, 1184, 1196, 1200, 1218, 1222, 1233, 1236, 1240, 1269, 1281, 1308, 1311, 1324, 1327, 1340, 1361, 1376, 1381, 1383, 1389, 1392, 1395, 1405, 1408, 1415, 1424, 1427, 1429, 1455, 1466, 1476, 1482, 1485, 1490, 1492, 1496, 1498, 1501, 1505, 1510, 1511, 1513, 1514, 1522, 1525, 1536, 1652, 1676, 1685, 2990, 3018, 3023, 3025, 3028, 3032, 3042, 3049, 3055, 3060, 3070, 3081, 3083, 3095, 3098, 3100, 3102, 3109, 3110, 3118, 3119, 3125, 3128, 3134, 3135, 3146, 3151, 3155, 3214, 3240, 3428, 3481, 3494, 3517, 3579
Zero-point energy: 14.075 eV
Entropy at 298.15 K (vibrations below 60 cm^-1 counted as 60): 763.2 J/(mol K)
Rotational constants (GHz): 0.330, 0.118, 0.111

### CO[C@@H]1C[C@](N)(B(O)O)CCN1C(C)(C)C, C10H23BN2O3

39
C10H23BN2O3
H -1.776 -2.837 -2.434
H -1.511 1.319 -0.244
O -0.740 3.203 1.112
C 0.582 -1.556 -2.188
H -1.017 3.790 1.818
H -0.834 -3.133 0.529
H -1.700 -1.320 2.699
H -2.589 -2.190 -0.997
H 0.213 2.555 -1.394
C -0.806 0.744 -0.845
C 1.226 1.719 0.328
H 1.569 -1.390 -1.754
H 1.933 0.361 1.867
B 0.477 2.653 1.390
C 1.449 0.313 0.890
H 3.130 1.740 -0.446
C 0.141 -0.455 1.012
H 0.880 -2.962 0.101
H 0.327 -1.457 1.397
C -1.835 -0.303 2.315
H -2.171 -1.125 -2.340
H -2.273 0.317 3.092
C 0.476 1.570 -0.998
C -1.838 -1.983 -1.758
O -0.592 0.277 1.985
H 2.506 3.227 -0.262
H 0.346 -0.714 -2.839
C -0.480 -1.732 -1.095
H -1.265 0.598 -1.820
C -0.135 -2.987 -0.295
H 0.631 -2.452 -2.808
H 1.147 1.092 -1.719
H -0.208 -3.849 -0.957
H -2.499 -0.341 1.451
O 1.125 3.042 2.525
N 2.571 2.315 0.177
H 2.038 2.743 2.496
N -0.616 -0.560 -0.210
H 2.116 -0.236 0.216

Vibrational wavenumbers, cm⁻¹: 53, 57, 65, 77, 110, 119, 159, 187, 225, 230, 252, 271, 284, 292, 299, 316, 324, 332, 354, 364, 383, 393, 430, 433, 476, 479, 506, 548, 552, 580, 615, 648, 665, 706, 752, 821, 842, 885, 901, 919, 941, 949, 958, 986, 1012, 1022, 1037, 1046, 1051, 1060, 1072, 1102, 1126, 1131, 1169, 1184, 1200, 1213, 1226, 1242, 1248, 1262, 1290, 1305, 1325, 1359, 1364, 1372, 1395, 1397, 1403, 1419, 1424, 1436, 1444, 1468, 1475, 1483, 1487, 1491, 1492, 1497, 1501, 1515, 1516, 1520, 1527, 1657, 3001, 3010, 3015, 3031, 3034, 3039, 3058, 3072, 3077, 3079, 3084, 3105, 3110, 3114, 3115, 3118, 3119, 3130, 3139, 3460, 3547, 3824, 3851
Zero-point energy: 9.413 eV
Entropy at 298.15 K (vibrations below 60 cm^-1 counted as 60): 553.2 J/(mol K)
Rotational constants (GHz): 0.874, 0.395, 0.347

### CP(C)[C@@H]1COC1=O, C5H9O2P

17
C5H9O2P
O -1.035 -1.061 -1.899
H 2.014 1.194 1.897
H 2.062 0.814 0.160
H 0.690 -1.368 2.261
P -0.184 0.567 1.127
O 1.166 -0.416 -2.009
C 0.055 -0.284 -1.608
H -2.335 -0.847 -0.258
C 0.275 -1.206 1.267
C -0.696 0.624 -0.651
C -1.897 -0.241 -1.047
H 1.401 2.363 0.730
H 1.011 -1.509 0.522
C 1.488 1.299 0.949
H -0.611 -1.835 1.176
H -2.666 0.245 -1.639
H -0.738 1.662 -0.977

Vibrational wavenumbers, cm⁻¹: 73, 114, 138, 197, 209, 219, 250, 311, 335, 496, 607, 685, 725, 735, 782, 830, 879, 904, 946, 963, 976, 1008, 1077, 1120, 1161, 1178, 1237, 1322, 1337, 1345, 1465, 1473, 1480, 1485, 1529, 1888, 3032, 3036, 3089, 3110, 3123, 3126, 3128, 3131, 3156
Zero-point energy: 3.683 eV
Entropy at 298.15 K (vibrations below 60 cm^-1 counted as 60): 390.4 J/(mol K)
Rotational constants (GHz): 2.618, 1.423, 1.228

### C#CC/C=C(\C)O, C6H8O

15
C6H8O
H -0.193 -2.205 0.558
C 1.635 1.233 0.165
C -0.046 -0.474 -0.683
H 1.390 2.294 0.156
C -2.930 -0.761 1.319
H 0.269 -0.761 1.422
O 1.060 1.070 -2.099
C -1.775 -0.928 1.017
H 2.693 1.138 -0.079
H -3.945 -0.613 1.589
H 0.516 0.615 -2.746
C 0.817 0.530 -0.862
H 1.466 0.844 1.163
C -0.376 -1.131 0.628
H -0.581 -0.852 -1.548

Vibrational wavenumbers, cm⁻¹: 35, 99, 142, 268, 280, 325, 417, 424, 480, 492, 568, 643, 651, 797, 847, 938, 949, 1024, 1067, 1110, 1213, 1229, 1286, 1332, 1406, 1460, 1475, 1484, 1500, 1748, 2174, 3044, 3053, 3105, 3116, 3142, 3166, 3464, 3824
Zero-point energy: 3.334 eV
Entropy at 298.15 K (vibrations below 60 cm^-1 counted as 60): 369.0 J/(mol K)
Rotational constants (GHz): 5.973, 1.274, 1.187

### NS(=O)(=O)c1cncnc1[C@@H](O)[C@@H]1CCSCNC1, C10H16N4O3S2

35
C10H16N4O3S2
N 2.500 -0.018 0.997
C -0.856 -1.132 -0.880
H -1.035 2.821 1.517
H -2.431 -3.121 2.785
H -0.891 3.476 -1.507
C -0.456 0.345 -0.865
O 3.218 -2.351 0.969
H 2.299 0.779 0.401
C -1.267 1.169 0.142
H 0.143 1.531 1.739
C -0.539 0.926 -2.285
H 0.697 4.057 -2.005
S 2.245 -1.500 0.367
H -2.654 -1.676 -0.478
H -1.579 1.168 -2.511
O -2.212 -1.264 -1.234
N 0.284 2.103 -2.529
H -2.025 1.746 -0.387
H -0.223 0.171 -3.004
C -0.410 2.102 0.992
H 1.667 -2.815 2.759
N -0.380 -3.032 2.923
C -1.525 -2.799 2.291
C -0.582 -1.787 0.462
C 0.157 3.197 -1.613
O 2.095 -1.420 -1.048
H 1.255 1.835 -2.613
C 0.676 -1.970 1.054
C 0.715 -2.618 2.285
N -1.673 -2.214 1.105
H -0.240 -1.641 -1.624
H 3.378 0.030 1.490
H -1.821 0.516 0.821
H 0.593 0.383 -0.589
S 0.878 3.003 0.073

Vibrational wavenumbers, cm⁻¹: 41, 49, 64, 96, 105, 131, 147, 163, 172, 207, 222, 247, 263, 268, 296, 312, 327, 341, 356, 399, 420, 431, 454, 471, 504, 518, 546, 556, 574, 612, 633, 651, 680, 715, 740, 753, 795, 814, 868, 873, 902, 943, 953, 964, 978, 1023, 1031, 1043, 1077, 1078, 1087, 1108, 1146, 1175, 1179, 1194, 1197, 1211, 1226, 1242, 1249, 1282, 1292, 1301, 1308, 1324, 1336, 1349, 1359, 1387, 1408, 1417, 1424, 1445, 1463, 1477, 1488, 1491, 1511, 1518, 1582, 1600, 1610, 3039, 3047, 3050, 3056, 3067, 3081, 3098, 3106, 3127, 3150, 3198, 3202, 3460, 3538, 3634, 3691
Zero-point energy: 7.608 eV
Entropy at 298.15 K (vibrations below 60 cm^-1 counted as 60): 564.5 J/(mol K)
Rotational constants (GHz): 0.467, 0.266, 0.224